Enthalpies of isomers, computed (gas phase, 298.15 K, from a machine-learned potential, ±0.3 kcal/mol)

**C13H22N4S4**

isomer	enthalpy above the lowest of these (kcal/mol)
CC(C)(C)[C@]1(Sc2nnns2)[C@H]2SCCC[C@H]2SC[C@H]1N	7.4
CC(C)(C)[C@]1(Sc2nnns2)[C@H]2SCCC[C@@H]2SC[C@H]1N	4.1
CC(C)(C)[C@]1(Sc2nnns2)[C@@H](N)CS[C@H]2CCCS[C@@H]21	3.6
CC(C)(C)[C@]1(Sc2nnns2)[C@H](N)CS[C@@H]2CCCS[C@H]21	0.0

**C7H9F3O2**

isomer	enthalpy above the lowest of these (kcal/mol)
CC(=O)CC/C(O)=C/C(F)(F)F	0.9
CC(=O)CC/C(O)=C\C(F)(F)F	0.0